Bond lengths and angles of CC(=O)[C@@](O)(C#N)Cc1ccc(Cl)cc1, computed (isolated molecules, atoms numbered as in the SMILES, hydrogens last)

bond: length (Å)
- C1-C2: 1.497
- C2=O3: 1.208
- C2-C4: 1.549
- C4-O5: 1.394
- C4-C6: 1.479
- C6#N7: 1.157
- C4-C8: 1.547
- C8-C9: 1.503
- C9:C10: 1.394
- C10:C11: 1.390
- C11:C12: 1.387
- C12-Cl13: 1.730
- C12:C14: 1.389
- C14:C15: 1.389
- C15:C9: 1.396

angle: value (degrees)
- C1-C2-O3: 123.7
- C1-C2-C4: 119.0
- O3-C2-C4: 117.3
- C2-C4-O5: 109.0
- C2-C4-C6: 108.0
- C2-C4-C8: 111.0
- O5-C4-C6: 110.1
- O5-C4-C8: 110.2
- C6-C4-C8: 108.5
- C4-C6-N7: 177.2
- C4-C8-C9: 112.4
- C8-C9-C10: 120.6
- C8-C9-C15: 120.8
- C10-C9-C15: 118.6